A relaxed molecule: computed positions (bohr); atoms in the order of the SMILES, hydrogens last

Nc1ccc(C[C@H](Br)c2ccco2)cc1:

27
Nc1ccc(C[C@H](Br)c2ccco2)cc1
N 2.442 -7.624 0.545
C 1.362 -5.356 -0.271
C 2.828 -3.172 -0.485
C 1.781 -0.952 -1.408
C -0.743 -0.839 -2.155
C -1.915 1.587 -3.066
C -2.984 3.090 -0.846
Br -4.882 6.019 -2.174
C -1.057 3.959 0.963
C -0.868 3.780 3.517
C 1.486 4.930 4.186
C 2.532 5.722 1.989
O 1.013 5.144 -0.001
C -2.192 -3.029 -1.937
C -1.165 -5.260 -1.013
H 3.961 -7.403 1.668
H 1.201 -8.852 1.297
H 4.796 -3.220 0.068
H 2.947 0.724 -1.546
H -3.444 1.193 -4.386
H -0.529 2.754 -4.045
H -4.395 1.995 0.167
H -2.234 2.927 4.755
H 2.282 5.140 6.044
H 4.258 6.688 1.531
H -4.157 -2.999 -2.512
H -2.322 -6.942 -0.885

Bonds of each atom but hydrogen, with their lengths:
N1: C2 2.641, H16 1.902, H17 1.901
C2: N1 2.641, C3 2.639, C15 2.635
C3: C2 2.639, C4 2.622, H18 2.045
C4: C3 2.622, C5 2.635, H19 2.046
C5: C4 2.635, C6 2.844, C14 2.635
C6: C5 2.844, C7 2.886, H20 2.058, H21 2.059
C7: C6 2.886, Br8 3.734, C9 2.782, H22 2.053
Br8: C7 3.734
C9: C7 2.782, C10 2.567, O13 2.573
C10: C9 2.567, C11 2.704, H23 2.031
C11: C10 2.704, C12 2.559, H24 2.032
C12: C11 2.559, O13 2.569, H25 2.030
O13: C9 2.573, C12 2.569
C14: C5 2.635, C15 2.624, H26 2.048
C15: C2 2.635, C14 2.624, H27 2.046

Angles: N1–C2–C3 121°, N1–C2–C15 121°, C3–C2–C15 119°, C2–C3–C4 120°, C3–C4–C5 121°, C4–C5–C6 121°, C4–C5–C14 118°, C6–C5–C14 121°, C5–C6–C7 111°, C6–C7–Br8 109°, C6–C7–C9 114°, Br8–C7–C9 110°, C7–C9–C10 133°, C7–C9–O13 117°, C10–C9–O13 110°, C9–C10–C11 106°, C10–C11–C12 106°, C11–C12–O13 111°, C9–O13–C12 107°, C5–C14–C15 121°, C2–C15–C14 120°

C7 [C@H]: H22, Br8, C9 anticlockwise seen from C6